Geometry (calculated, isolated molecules, Å, at the energy minimum):

27
C9H16OS
C 1.2815 -0.2828 -0.0681
H -1.9719 -0.0539 0.7188
H 1.3781 -1.6019 1.6361
H 0.1486 2.1264 0.5258
C -1.2441 0.6248 1.1682
C 0.8127 1.4056 -1.9373
H -0.7023 -0.8020 2.7066
H -1.8390 3.1290 -0.3898
H -0.4590 -0.1957 -1.3131
H -1.7881 1.2880 1.8429
C -0.5571 1.4206 0.0689
C 0.6084 -1.0894 1.0446
C 0.3469 -3.1270 -0.1359
H 1.0827 0.8603 -2.8392
H 0.7809 -2.8170 -1.0898
S -0.5145 2.5968 -2.3348
H 1.9931 0.4084 0.3937
H -2.3537 1.5971 -1.1180
H 1.6889 1.9444 -1.5750
H 1.1377 -3.5625 0.4833
C -0.2131 -0.1863 1.9521
H -0.4109 -3.8817 -0.3263
H 1.8598 -0.9370 -0.7229
O -0.2901 -2.0632 0.5317
C -1.4907 2.2024 -0.8409
H 0.4703 0.4911 2.4707
C 0.2446 0.5055 -0.8522

Structure: CO[C@@H]1CC[C@@H]2CSC[C@H]2C1

27
C9H16OS
C 0.0484 1.6200 -2.5131
C 0.5139 0.8549 -1.2850
S -0.8718 3.0664 -1.8791
H 2.1486 -0.8043 0.2296
H 0.5570 0.7765 1.4917
H -0.0351 -2.7288 3.6643
C 0.1305 -1.1946 0.7794
H -2.0140 2.5585 0.1857
H 0.8732 1.9669 -3.1317
H -1.2346 -2.7680 2.3546
C -0.6418 0.9265 -0.2927
C -0.4735 -2.1575 2.8510
H -0.6154 1.0050 -3.1215
H -0.3020 2.9198 0.4696
H 1.5200 -2.3261 -0.3837
H 0.0921 -1.1124 -2.0201
O 0.5719 -1.8352 1.9628
H -0.7342 -1.7458 0.3790
H 1.7702 -0.6368 -2.2225
C 1.2718 -1.2777 -0.2199
H -1.1265 0.3029 1.7165
H -0.9536 -1.2682 3.2659
C -0.2838 0.2547 1.0249
H -1.4922 0.3995 -0.7434
H 1.3612 1.3926 -0.8425
C -1.0031 2.3991 -0.1831
C 0.9229 -0.5881 -1.5370

Structure: CO[C@@H]1CC[C@H]2CSC[C@@H]2C1

39
C12H20N4O2S
H 0.3529 4.2348 0.0101
C 0.0805 -1.1263 -1.0623
H 1.5883 3.1752 -0.6657
H 1.5719 3.7788 3.5900
H -1.3030 -2.1931 -3.3778
H -1.4477 1.5263 1.8518
C 1.8226 3.6022 1.4517
H 0.3288 4.6011 2.6345
H 1.1814 0.7457 1.4715
C -0.7886 2.3773 1.6858
H 0.9180 -1.2955 -3.0467
N -1.9416 -3.9097 0.4611
H -3.2317 -5.5078 -0.0953
O 2.4787 -0.6678 -0.1455
H -0.6379 2.0704 -0.4393
N 0.1378 2.4889 2.8059
H 2.3984 4.5197 1.3305
H -1.4038 3.2795 1.5579
C -1.2872 -3.4549 -1.6535
C 0.0289 2.1648 0.4179
C 0.5411 -1.9549 -2.2670
N -2.1820 -4.4999 -1.6636
C 0.9537 3.6968 2.6972
H -0.2059 -3.5598 -3.5015
H 2.5380 2.7876 1.5784
O 1.4813 0.9203 -1.7884
H -2.5046 -5.0065 -2.4668
H 0.6341 -2.3974 0.5889
S 1.3530 0.0548 -0.6536
C -1.1566 -3.1083 -0.3405
H 1.3618 -2.5983 -1.9458
C -2.5386 -4.7309 -0.3682
C -0.2797 -2.0019 0.1396
H -0.3702 2.4832 3.6785
C 0.9693 3.3536 0.2111
H -0.7800 -0.5147 -1.3502
N 0.7338 0.8954 0.5789
C -0.6054 -2.8153 -2.8104
H -0.7902 -1.4134 0.9007

Structure: O=S(=O)(N[C@@H]1CCCNC1)[C@H]1CCc2[nH]cnc2C1

32
C14H14ClNO2
H 0.9012 -0.7783 3.6488
C -0.7349 -0.1311 1.7722
O 0.0771 -1.2939 1.8272
C -1.6277 -0.2117 0.5697
C -1.9853 -1.4300 0.0032
H -1.3321 -0.0623 2.6886
H -3.2869 1.7284 -1.6473
C 1.1956 2.1819 -1.2743
H -1.6219 -2.3573 0.4201
Cl -0.3427 2.2580 -3.4896
H 0.0176 -0.5086 -2.9734
O 2.1246 -0.2235 2.1832
H -3.0761 -2.3677 -1.5900
C 1.2460 -0.5963 -1.2013
C 0.5555 0.0505 -2.2219
C -2.7918 -1.4307 -1.1278
C -2.9157 0.8378 -1.1571
C 1.8858 1.5194 -0.2688
H 2.6309 -1.6437 0.7581
H 3.6923 -0.2343 0.9173
C 0.5356 1.4364 -2.2447
C 1.1885 -1.1448 2.6611
H -0.1116 0.7622 1.6999
H 1.1667 3.2609 -1.3143
H 2.3997 2.0911 0.4932
C 1.9155 0.1253 -0.2190
N -3.2558 -0.3253 -1.7174
H -1.8545 1.9221 0.3597
C -2.1152 0.9453 -0.0264
C 2.6528 -0.5603 0.9004
H 1.6271 -2.1421 2.7300
H 1.2397 -1.6774 -1.1595

Structure: Clc1ccc(COCOCc2ccncc2)cc1

27
C11H14O2
H 0.9569 -1.4078 -3.5940
H 0.3394 -1.5326 2.2645
C 1.0576 3.2406 1.2640
C 0.6166 2.0653 1.7100
H -0.1254 2.0377 2.5010
C 1.0828 0.7339 1.1921
H 1.7816 0.8814 0.3667
C -0.8843 0.2635 -0.4093
O -2.0401 -0.0787 -0.5678
C -0.1951 1.1029 -1.4795
H 0.3363 1.9401 -1.0359
C -0.0675 -0.1502 0.7685
C -1.4623 -3.3775 1.9576
H -0.6611 -1.2110 -2.8511
H -0.7951 -3.5393 2.7945
C -1.3527 -2.2883 1.1842
O 1.9864 0.2958 -2.0203
C 0.7973 0.2369 -2.2414
H -0.1423 -0.1104 -4.1130
H 1.7992 3.2975 0.4770
H -2.2225 -4.1223 1.7759
H 0.6993 4.1710 1.6795
H -2.0367 -2.1265 0.3658
C -0.3251 -1.2956 1.4380
H -0.9772 1.4562 -2.1484
H 1.6265 0.2140 1.9832
C 0.2077 -0.6966 -3.2620

Structure: C=C/C=C(/CC=C)C(=O)CC(C)=O

27
C11H14O2
H -3.5211 -1.2531 0.6969
C -1.8707 -1.5762 -0.6151
C 2.8183 -1.7856 1.3195
H 0.7486 3.5196 0.9548
C -1.1255 -1.0420 -1.8307
C -0.5307 0.3321 -1.5549
H 2.7634 0.2983 1.0753
C -0.1225 1.8163 1.7825
H 2.2308 1.8643 -0.3460
H 0.8655 2.4718 -1.2569
H -0.3684 -1.7676 -2.1154
C 2.3344 -0.6533 0.7904
H -0.4942 2.3436 2.6489
O -1.0679 1.3240 -2.0128
H -1.8327 -0.9051 -2.6473
H 3.6396 -1.7731 2.0202
C 0.6650 0.4464 -0.6853
C 1.1407 1.8431 -0.4100
H -2.6555 0.2267 0.2092
H -0.3270 0.7557 1.7192
H -3.7242 -0.5528 -0.9352
H 0.8139 -1.6337 -0.3687
C 0.5647 2.4574 0.8389
C 1.2223 -0.6569 -0.1392
C -3.0237 -0.7456 -0.1232
O -1.5344 -2.6080 -0.0783
H 2.3913 -2.7462 1.0633

Structure: C=C/C=C(\CC=C)C(=O)CC(C)=O